## Geometry and vibrations (calculated, isolated molecules, Å, at the energy minimum)

### NC(=O)[C@H]1C[C@@H](N)S[C@@H]1OC(F)(F)F, C6H9F3N2O2S

23
C6H9F3N2O2S
C -0.7154 -0.6967 0.0451
S -0.3302 -1.2041 -1.6221
H -0.6950 1.8886 -1.0285
H -0.5419 -1.5327 0.7191
H -0.1916 0.7758 -2.9703
C 0.1585 0.5219 0.3586
O 2.5443 0.1315 0.2515
H 0.6345 -0.3895 2.7086
C 0.4212 0.4297 -2.1423
H -0.3350 1.0936 1.1457
F -2.7953 -2.0293 1.3885
O -2.1147 -0.3092 0.1496
N 1.7799 0.3643 -2.5834
F -2.0621 -0.2765 2.3821
H 1.0618 2.0547 -0.8914
H 2.3868 0.0731 -1.8264
C -2.7141 -0.6998 1.2761
F -3.9335 -0.2021 1.3067
C 1.5123 0.0728 0.8930
N 1.4709 -0.4181 2.1567
H 1.8902 -0.2598 -3.3692
C 0.2408 1.3417 -0.9236
H 2.3276 -0.7299 2.5760

Frequencies (harmonic, cm-1): 36, 44, 56, 71, 134, 163, 187, 212, 251, 264, 295, 352, 365, 392, 448, 451, 468, 530, 570, 595, 620, 627, 641, 667, 727, 770, 786, 852, 858, 881, 927, 969, 1018, 1027, 1093, 1102, 1132, 1160, 1192, 1218, 1247, 1261, 1270, 1306, 1315, 1333, 1357, 1398, 1426, 1438, 1480, 1633, 1658, 1766, 3072, 3081, 3105, 3111, 3136, 3500, 3602, 3606, 3740
Zero-point energy: 4.587 eV
Entropy at 298.15 K (vibrations below 60 cm^-1 counted as 60): 490.2 J/(mol K)
Rotational constants (GHz): 0.995, 0.430, 0.353

### NC(=O)[C@H]1C[C@@H](NC(=O)n2nc3c(c2NO)NCO3)NCS1, C10H15N7O4S

37
C10H15N7O4S
O -1.0130 2.5825 -3.0350
H 0.4312 -0.7303 4.6343
O 1.0705 -1.8821 2.1204
H 2.1075 -2.5391 -4.3265
H -0.8305 2.9002 -2.1341
H 0.2944 1.9356 -4.3323
S -1.5912 0.2868 4.0625
C 0.0526 -0.3719 3.6741
C 0.5296 -1.5044 -2.4214
O 0.6616 -2.7637 -2.8783
H -1.0445 2.7241 1.4938
N 0.4250 -1.0160 -1.2205
H 1.1471 1.4332 3.9892
N 0.2317 1.9378 -3.3241
C 0.4328 -0.5708 -3.4597
N -1.0374 -2.3703 2.7627
H -1.8726 -2.0458 3.2164
O -0.0230 2.4292 -0.5610
H 0.7877 -0.2908 0.8153
H 0.6053 -3.3574 -4.8708
H 1.9551 0.2684 2.9270
C 0.4931 1.5231 1.9818
N 0.5120 -1.2381 -4.7106
H 1.1758 2.3535 1.8054
N 0.4997 0.6799 0.7823
C -1.8485 1.1522 2.4945
C 0.2357 1.2395 -0.4068
C 0.9983 0.7242 3.1774
C 1.0199 -2.5450 -4.2856
C 0.0688 -1.6041 2.7608
H -2.8000 1.6694 2.5930
C 0.2637 0.6350 -2.8482
H -1.9364 0.4027 1.6990
H -1.0528 -3.1759 2.1644
H -0.4092 -1.3312 -5.1221
N 0.2573 0.3420 -1.4832
N -0.7975 2.1178 2.2661

Frequencies (harmonic, cm-1): 20, 25, 40, 67, 74, 104, 117, 125, 132, 181, 206, 211, 248, 258, 266, 295, 303, 328, 345, 367, 386, 403, 420, 428, 466, 487, 500, 541, 575, 616, 628, 646, 668, 684, 692, 700, 719, 722, 737, 767, 784, 791, 797, 812, 840, 855, 877, 893, 915, 947, 965, 1008, 1023, 1029, 1064, 1085, 1099, 1107, 1114, 1140, 1172, 1181, 1199, 1226, 1257, 1267, 1268, 1298, 1307, 1333, 1360, 1380, 1392, 1396, 1407, 1409, 1423, 1433, 1468, 1483, 1502, 1508, 1524, 1546, 1554, 1605, 1627, 1702, 1734, 1744, 2988, 3054, 3074, 3078, 3085, 3119, 3132, 3173, 3502, 3515, 3529, 3566, 3580, 3618, 3724
Zero-point energy: 7.878 eV
Entropy at 298.15 K (vibrations below 60 cm^-1 counted as 60): 600.3 J/(mol K)
Rotational constants (GHz): 0.463, 0.166, 0.134

### NC(=O)[C@H]1C[C@H](NO)CCO1, C6H12N2O3

23
C6H12N2O3
H -0.7718 1.8061 -2.1234
C -1.6496 0.3825 -0.7736
O 1.9947 2.4055 0.5302
O -1.3188 -0.8320 -0.1151
H 1.2664 -1.1170 -0.7613
O 0.9545 -1.9745 2.3477
C 0.0478 -1.9223 1.5369
C 1.0431 -0.2962 -0.0767
H 1.8783 2.3344 1.4800
C 0.7986 0.9733 -0.8822
H -2.5402 0.1747 -1.3622
C -0.1921 -0.6580 0.7332
H 1.8947 -0.1719 0.5882
H -0.3643 0.1288 -2.4662
N 0.6825 2.1200 0.0205
H -1.8920 1.1435 -0.0261
H -0.4025 0.1402 1.4532
C -0.5083 0.8508 -1.6617
H -1.5368 -2.8148 0.6116
H -0.6988 -3.7934 1.7942
H 1.6322 1.1253 -1.5752
N -0.7953 -2.9418 1.2743
H 0.4778 2.9368 -0.5462

Frequencies (harmonic, cm-1): 41, 80, 108, 170, 193, 242, 281, 306, 333, 337, 357, 430, 482, 509, 534, 565, 627, 675, 725, 824, 867, 895, 921, 940, 973, 1017, 1041, 1054, 1089, 1112, 1116, 1142, 1180, 1216, 1256, 1292, 1301, 1351, 1355, 1364, 1380, 1394, 1412, 1422, 1428, 1473, 1486, 1504, 1510, 1609, 1766, 3013, 3024, 3026, 3038, 3057, 3092, 3115, 3132, 3476, 3606, 3750, 3832
Zero-point energy: 5.322 eV
Entropy at 298.15 K (vibrations below 60 cm^-1 counted as 60): 427.1 J/(mol K)
Rotational constants (GHz): 1.690, 0.817, 0.606

### NC(=O)[C@H]1C[C@H](O)[C@H]1B(O)O, C5H10BNO4

21
C5H10BNO4
H 1.1646 -1.1168 1.0995
N 2.6208 1.1176 0.7608
H -2.4068 -0.1564 0.5188
C 1.7078 0.5755 -0.0847
H 2.5229 1.0222 1.7532
H -0.0857 -1.1648 -3.0257
C -1.4395 -0.5833 0.7825
C 0.6753 -0.3110 0.5530
H -1.3768 1.7784 -2.2646
H -0.3447 -1.8925 -0.6534
H 3.2647 1.7956 0.3969
C -0.4402 -0.8392 -0.3831
O 1.7234 0.7893 -1.2857
H -2.1109 -2.3659 1.1681
H -0.5892 1.3903 1.1283
H -0.3270 0.2772 2.5076
O -1.5966 -1.7060 1.6371
O -0.5694 -0.3443 -2.9451
C -0.4187 0.3587 1.4272
B -0.6997 0.0763 -1.6509
O -1.2742 1.2987 -1.4400

Frequencies (harmonic, cm-1): 26, 92, 100, 118, 159, 176, 225, 257, 289, 321, 346, 409, 431, 470, 520, 539, 557, 611, 670, 693, 737, 798, 873, 920, 965, 975, 998, 1011, 1042, 1063, 1070, 1102, 1130, 1197, 1205, 1246, 1257, 1271, 1295, 1325, 1384, 1410, 1424, 1426, 1478, 1630, 1751, 3057, 3069, 3083, 3083, 3150, 3606, 3744, 3839, 3856, 3906
Zero-point energy: 4.549 eV
Entropy at 298.15 K (vibrations below 60 cm^-1 counted as 60): 442.1 J/(mol K)
Rotational constants (GHz): 1.219, 1.099, 0.697

### NC(=O)[C@H]1C[C@H](O)[C@@H]1B(O)O, C5H10BNO4

21
C5H10BNO4
C 0.1404 0.7316 -0.5583
O 1.3422 -0.5605 2.1911
H -1.6520 -1.7238 -1.0669
O -0.9615 -0.8323 2.5469
H -1.7960 -0.8208 2.0616
H 0.6470 -1.3741 -0.3409
B 0.0754 -0.7142 1.6849
C 1.4973 1.0214 -1.1499
C -0.9960 0.3841 -1.5322
O 1.6534 1.3167 -2.3208
H -0.5928 0.0283 -2.4784
H 3.4545 1.0367 -0.6196
H 1.3377 -0.5395 3.1512
C -1.4130 -0.7681 -0.6002
O -2.4518 -0.4039 0.3113
C -0.0530 -0.6718 0.1172
H -0.1287 1.5410 0.1219
N 2.5221 0.9358 -0.2626
H -1.7485 1.1470 -1.7214
H -3.2607 -0.2650 -0.1843
H 2.3840 0.5314 0.6493

Frequencies (harmonic, cm-1): 42, 61, 75, 134, 183, 230, 244, 282, 320, 357, 404, 424, 467, 504, 570, 582, 620, 669, 714, 721, 739, 800, 844, 915, 954, 996, 1016, 1030, 1043, 1105, 1110, 1136, 1152, 1186, 1206, 1260, 1261, 1266, 1302, 1330, 1396, 1403, 1434, 1443, 1483, 1650, 1758, 3054, 3064, 3071, 3076, 3138, 3559, 3708, 3748, 3844, 3849
Zero-point energy: 4.583 eV
Entropy at 298.15 K (vibrations below 60 cm^-1 counted as 60): 437.1 J/(mol K)
Rotational constants (GHz): 1.499, 0.927, 0.604

### NC(=O)[C@H]1C[C@@H](OC(F)(F)F)CCN1, C7H11F3N2O2

25
C7H11F3N2O2
C 0.2695 0.0250 -3.4071
F -0.1164 0.7309 -4.4543
H -1.3505 0.7213 -0.2175
F -0.5005 -1.0685 -3.3287
N 0.3951 0.2407 1.7892
O 0.1886 0.7952 -2.3211
H 0.6007 -0.1236 2.7117
H 2.2375 1.2035 1.6975
H 2.3091 1.2923 -0.8041
C 1.3771 1.1019 -0.2733
H 0.8444 2.0474 -0.1633
C -0.4218 -0.7324 1.0697
H 2.2525 -0.4083 0.9770
C -1.7307 -1.0213 1.7902
C 1.6554 0.5071 1.0968
C -0.7574 -0.1896 -0.3203
O -2.3716 -2.0256 1.5511
N -2.1127 -0.0724 2.6782
F 1.5167 -0.4120 -3.6361
H -3.0226 -0.1487 3.0936
C 0.5160 0.1463 -1.0691
H -1.5942 0.7861 2.7285
H 1.0783 -0.7652 -1.2829
H 0.0819 -1.7014 0.9564
H -1.3442 -0.9286 -0.8620

Frequencies (harmonic, cm-1): 26, 53, 57, 100, 118, 156, 212, 265, 307, 312, 330, 353, 396, 455, 467, 490, 522, 544, 585, 627, 638, 661, 682, 761, 830, 865, 885, 894, 935, 944, 988, 1032, 1079, 1091, 1115, 1148, 1157, 1166, 1185, 1197, 1252, 1277, 1287, 1310, 1327, 1348, 1350, 1361, 1393, 1399, 1416, 1434, 1484, 1491, 1504, 1516, 1602, 1774, 2961, 2986, 3052, 3057, 3065, 3099, 3115, 3130, 3511, 3587, 3731
Zero-point energy: 5.359 eV
Entropy at 298.15 K (vibrations below 60 cm^-1 counted as 60): 476.3 J/(mol K)
Rotational constants (GHz): 1.248, 0.362, 0.309